# Calculated bond strengths of COCN=CCC1CC1 (isolated molecules, 298.15 K, machine-learned potential, ±0.5 kcal/mol)

bond	radicals formed	bond dissociation enthalpy (kcal/mol)
C-H	COCN=CCC1[CH]C1 + hydrogen atom, [H]	108.8
C-H	COCN=CC[C]1CC1 + hydrogen atom, [H]	106.5
C-H	COCN=[C]CC1CC1 + hydrogen atom, [H]	96.8
C-H	[CH2]OCN=CCC1CC1 + hydrogen atom, [H]	96.7
C-C	[CH]=NCOC + [CH2]C1CC1	87.2
C-C	[CH2]C=NCOC + [CH]1CC1	86.7
C-H	COCN=C[CH]C1CC1 + hydrogen atom, [H]	84.3
C-O	methyl radical, [CH3] + [O]CN=CCC1CC1	81.7
C-H	CO[CH]N=CCC1CC1 + hydrogen atom, [H]	79.0
C-O	methoxy radical, C[O] + [CH2]N=CCC1CC1	75.7
C-N	[CH2]OC + [N]=CCC1CC1	73.2